Computed bonds broken and formed (isolated molecules, 298.15 K, bond dissociation enthalpies in kJ/mol, machine-learned potential, ±2 kJ/mol):

CC#CC(O)C(C)O + OO (hydrogen peroxide) -> CC(O)C(O)O + CC#CO
Broken: C-C in CC#CC(O)C(C)O 505.7, O-O in OO (hydrogen peroxide) 209.5
Formed: C-O in CC(O)C(O)O 427.7, C-O in CC#CO 504.0
ΔH = 715.2 - 931.7 = -216.5 kJ/mol